Calculated bonds broken and formed (gas phase, 298.15 K, bond dissociation enthalpies in kJ/mol, from a machine-learned potential, ±2 kJ/mol)

COC(=O)COC(C)=N + Cl (hydrogen chloride) -> CC(=N)Cl + COC(=O)CO; broken C-O in COC(=O)COC(C)=N 419.0, Cl-H in Cl (hydrogen chloride) 431.1; formed C-Cl in CC(=N)Cl 362.9, O-H in COC(=O)CO 459.6; ΔH 850.1 - 822.5 = 27.6 kJ/mol

COCOC(C)=N + S (hydrogen sulfide) -> COCS + CC(=N)O; broken C-O in COCOC(C)=N 336.3, S-H in S (hydrogen sulfide) 380.5; formed C-S in COCS 302.8, O-H in CC(=N)O 421.8; ΔH 716.8 - 724.6 = -7.8 kJ/mol

CSCOC(C)=N + N (ammonia) -> CSCN + CC(=N)O; broken C-O in CSCOC(C)=N 298.9, N-H in N (ammonia) 448.6; formed C-N in CSCN 332.5, O-H in CC(=N)O 421.8; ΔH 747.5 - 754.3 = -6.8 kJ/mol

N=C(CC=O)OCO + OO (hydrogen peroxide) -> N=C(O)CC=O + OCOO; broken C-O in N=C(CC=O)OCO 411.5, O-O in OO (hydrogen peroxide) 209.5; formed C-O in N=C(O)CC=O 449.8, O-O in OCOO 182.0; ΔH 621.0 - 631.8 = -10.8 kJ/mol